Geometry and vibrations (computed, isolated molecules, Å, at the energy minimum)

c1cnnc(CCCc2ccc3ccccc3n2)c1, C16H15N3:

34
C16H15N3
C -0.861 2.055 -0.780
C -2.147 2.019 -0.244
N -2.398 1.853 1.051
N -1.380 1.695 1.897
C -0.124 1.709 1.448
C 0.938 1.486 2.491
C 0.827 0.124 3.185
C 1.358 -1.047 2.350
C 0.676 -1.195 1.019
C -0.711 -1.508 0.972
C -1.342 -1.586 -0.235
C -0.598 -1.352 -1.418
C -1.176 -1.374 -2.708
C -0.412 -1.102 -3.815
C 0.961 -0.806 -3.673
C 1.546 -0.788 -2.432
C 0.778 -1.058 -1.276
N 1.399 -0.988 -0.060
C 0.185 1.904 0.099
H -0.704 2.181 -1.842
H -3.023 2.126 -0.868
H 1.923 1.594 2.034
H 0.834 2.270 3.243
H 1.393 0.155 4.117
H -0.218 -0.036 3.455
H 2.423 -0.918 2.161
H 1.229 -1.968 2.923
H -1.253 -1.657 1.895
H -2.399 -1.808 -0.302
H -2.230 -1.602 -2.805
H -0.858 -1.114 -4.799
H 1.554 -0.594 -4.552
H 2.596 -0.567 -2.300
H 1.215 1.898 -0.230

Harmonic vibrations (cm^-1): 32, 37, 52, 70, 85, 143, 180, 208, 239, 286, 312, 356, 376, 397, 408, 429, 479, 490, 510, 530, 564, 591, 623, 638, 676, 704, 762, 765, 781, 790, 799, 814, 838, 856, 885, 891, 910, 952, 962, 974, 981, 994, 1001, 1007, 1032, 1036, 1056, 1060, 1074, 1113, 1133, 1145, 1160, 1168, 1178, 1212, 1231, 1233, 1243, 1261, 1284, 1289, 1340, 1360, 1377, 1385, 1390, 1412, 1429, 1462, 1469, 1481, 1486, 1497, 1509, 1545, 1600, 1609, 1627, 1648, 1666, 3036, 3044, 3049, 3089, 3095, 3106, 3174, 3178, 3187, 3187, 3197, 3198, 3200, 3209, 3210
Zero-point energy: 728 kJ/mol
Entropy at 298.15 K (vibrations below 60 cm^-1 counted as 60): 512.0 J/(mol K)
Rotational constants (GHz): 0.642, 0.359, 0.296

CN(/C(=N/O)N(C#CNC(=O)O)Nc1nnns1)C(F)(F)F, C7H7F3N8O3S:

29
C7H7F3N8O3S
C 1.555 -0.659 -1.500
N 1.634 0.426 -0.516
C 0.536 1.258 -0.352
N 0.644 2.507 -0.613
O -0.434 3.259 -0.098
N -0.607 0.630 0.170
C -0.550 -0.532 0.842
C -0.538 -1.577 1.441
N -0.518 -2.728 2.132
C -0.461 -2.837 3.505
O -0.459 -3.894 4.079
O -0.408 -1.637 4.095
N -1.868 1.079 -0.231
C -2.242 0.776 -1.514
N -1.676 -0.164 -2.233
N -2.292 -0.288 -3.432
N -3.270 0.488 -3.659
S -3.547 1.514 -2.330
C 2.918 0.974 -0.307
F 3.789 -0.024 -0.142
F 3.375 1.703 -1.333
F 2.949 1.735 0.777
H 2.125 -1.511 -1.145
H 1.937 -0.330 -2.467
H 0.513 -0.935 -1.616
H -0.156 4.155 -0.297
H -0.561 -3.608 1.647
H -0.366 -1.815 5.041
H -2.021 2.035 0.055

Harmonic vibrations (cm^-1): 17, 24, 29, 38, 48, 53, 66, 74, 76, 87, 109, 144, 180, 225, 230, 255, 277, 308, 309, 340, 352, 368, 376, 395, 423, 430, 455, 489, 504, 516, 529, 557, 576, 590, 606, 607, 630, 655, 671, 688, 699, 725, 760, 778, 857, 886, 937, 941, 971, 1061, 1099, 1131, 1141, 1164, 1191, 1197, 1212, 1249, 1289, 1324, 1331, 1366, 1401, 1444, 1450, 1490, 1501, 1503, 1515, 1533, 1553, 1710, 1831, 2351, 3051, 3144, 3185, 3568, 3629, 3809, 3846
Zero-point energy: 479 kJ/mol
Entropy at 298.15 K (vibrations below 60 cm^-1 counted as 60): 653.8 J/(mol K)
Rotational constants (GHz): 0.254, 0.192, 0.132

CN(/C(=N\O)N(C#CNC(=O)O)Nc1nnns1)C(F)(F)F, C7H7F3N8O3S:

29
C7H7F3N8O3S
C -1.045 -1.136 1.275
N 0.389 -1.284 1.041
C 0.920 -1.066 -0.215
N 1.726 -1.803 -0.874
O 1.988 -2.997 -0.207
N 0.449 0.103 -0.867
C 0.354 1.250 -0.159
C 0.220 2.210 0.554
N 0.032 3.290 1.329
C -1.192 3.741 1.777
O -1.323 4.720 2.461
O -2.191 2.950 1.359
N 0.742 0.225 -2.229
C -0.142 -0.415 -3.062
N 0.174 -0.758 -4.285
N -0.894 -1.305 -4.914
N -1.970 -1.397 -4.243
S -1.762 -0.772 -2.677
C 1.213 -1.449 2.165
F 0.848 -0.599 3.139
F 1.121 -2.670 2.699
F 2.482 -1.217 1.871
H -1.328 -1.786 2.098
H -1.575 -1.464 0.385
H -1.319 -0.108 1.508
H 2.555 -3.458 -0.830
H 0.818 3.835 1.639
H -2.998 3.347 1.706
H 1.709 0.015 -2.447

Harmonic vibrations (cm^-1): 14, 20, 31, 32, 43, 47, 56, 68, 77, 98, 124, 147, 157, 192, 215, 254, 274, 293, 299, 330, 347, 360, 378, 397, 425, 435, 450, 472, 504, 511, 535, 575, 581, 588, 604, 610, 625, 656, 662, 702, 707, 733, 764, 777, 797, 887, 938, 949, 991, 1071, 1079, 1145, 1155, 1169, 1174, 1207, 1213, 1280, 1284, 1343, 1348, 1382, 1416, 1427, 1441, 1452, 1480, 1502, 1505, 1530, 1556, 1733, 1835, 2351, 3054, 3138, 3159, 3522, 3631, 3804, 3837
Zero-point energy: 478 kJ/mol
Entropy at 298.15 K (vibrations below 60 cm^-1 counted as 60): 656.1 J/(mol K)
Rotational constants (GHz): 0.278, 0.201, 0.134

O=C[C@@H](C[C@@](Cl)(/C=N/O)n1ccnn1)c1ccnnn1, C10H10ClN7O2:

30
C10H10ClN7O2
O -1.952 -0.305 3.089
C -2.160 -0.132 1.918
C -1.049 0.004 0.876
C 0.196 -0.739 1.372
C 1.505 -0.331 0.698
Cl 2.863 -0.979 1.695
C 1.728 -0.849 -0.692
N 0.991 -1.799 -1.100
O 1.354 -2.203 -2.375
N 1.641 1.118 0.682
C 1.853 1.966 1.713
C 1.652 3.208 1.168
N 1.315 3.063 -0.142
N 1.301 1.794 -0.434
C -1.550 -0.471 -0.456
C -1.422 0.237 -1.636
C -1.869 -0.422 -2.763
N -2.402 -1.647 -2.713
N -2.554 -2.242 -1.542
N -2.142 -1.672 -0.425
H -3.185 -0.023 1.528
H -0.843 1.079 0.810
H 0.058 -1.812 1.250
H 0.293 -0.532 2.437
H 2.537 -0.432 -1.280
H 0.722 -2.902 -2.566
H 2.138 1.628 2.691
H 1.737 4.176 1.624
H -0.957 1.211 -1.675
H -1.798 0.010 -3.751

Harmonic vibrations (cm^-1): 34, 45, 51, 64, 74, 85, 87, 101, 140, 164, 184, 195, 220, 233, 266, 321, 342, 352, 375, 375, 401, 429, 463, 525, 574, 598, 655, 673, 688, 708, 744, 798, 801, 813, 847, 867, 884, 887, 945, 946, 959, 969, 990, 1011, 1026, 1031, 1046, 1062, 1086, 1106, 1113, 1141, 1162, 1185, 1223, 1245, 1266, 1272, 1286, 1289, 1317, 1344, 1371, 1382, 1423, 1431, 1450, 1481, 1484, 1521, 1582, 1617, 1701, 1783, 2967, 3030, 3080, 3139, 3164, 3200, 3216, 3280, 3300, 3815
Zero-point energy: 559 kJ/mol
Entropy at 298.15 K (vibrations below 60 cm^-1 counted as 60): 581.4 J/(mol K)
Rotational constants (GHz): 0.435, 0.265, 0.245

O=C[C@@H](C[C@@](Cl)(/C=N\O)n1ccnn1)c1ccnnn1, C10H10ClN7O2:

30
C10H10ClN7O2
O 2.224 -2.263 1.896
C 1.570 -1.272 2.073
C 0.645 -0.649 1.030
C 0.614 -1.515 -0.223
C 0.119 -0.823 -1.492
Cl 0.012 -2.104 -2.767
C -1.290 -0.269 -1.368
N -1.675 0.886 -0.986
O -0.631 1.732 -0.608
N 1.048 0.172 -1.976
C 0.926 0.950 -3.075
C 2.043 1.737 -3.053
N 2.784 1.412 -1.956
N 2.182 0.463 -1.307
C -0.690 -0.425 1.693
C -0.952 0.703 2.453
C -2.201 0.754 3.033
N -3.103 -0.221 2.871
N -2.791 -1.275 2.144
N -1.606 -1.391 1.566
H 1.603 -0.729 3.036
H 1.082 0.329 0.813
H -0.040 -2.367 -0.052
H 1.614 -1.893 -0.416
H -2.096 -0.945 -1.615
H -1.094 2.555 -0.433
H 0.094 0.869 -3.749
H 2.361 2.496 -3.742
H -0.229 1.498 2.566
H -2.525 1.586 3.642

Harmonic vibrations (cm^-1): 33, 41, 45, 59, 63, 97, 102, 123, 138, 164, 183, 210, 222, 247, 272, 294, 320, 336, 365, 418, 448, 457, 524, 545, 590, 620, 653, 682, 694, 706, 740, 788, 794, 812, 857, 861, 882, 886, 891, 914, 958, 969, 973, 1008, 1012, 1026, 1035, 1055, 1098, 1100, 1113, 1140, 1156, 1164, 1209, 1246, 1264, 1282, 1303, 1323, 1337, 1352, 1362, 1386, 1398, 1423, 1434, 1471, 1479, 1533, 1579, 1609, 1695, 1789, 2926, 3062, 3098, 3153, 3194, 3204, 3208, 3278, 3297, 3830
Zero-point energy: 560 kJ/mol
Entropy at 298.15 K (vibrations below 60 cm^-1 counted as 60): 577.1 J/(mol K)
Rotational constants (GHz): 0.497, 0.245, 0.235

O=C[C@@H](C[C@](Cl)(/C=N/O)n1ccnn1)c1ccnnn1, C10H10ClN7O2:

30
C10H10ClN7O2
O 2.415 0.834 1.785
C 2.301 0.697 0.593
C 0.960 0.630 -0.122
C -0.206 1.000 0.806
C -0.844 -0.202 1.502
Cl -2.051 0.441 2.685
C 0.161 -0.979 2.304
N 0.508 -2.138 1.915
O 1.482 -2.667 2.755
N -1.550 -1.040 0.559
C -2.218 -2.192 0.794
C -2.752 -2.527 -0.419
N -2.392 -1.580 -1.330
N -1.675 -0.677 -0.736
C 0.995 1.527 -1.330
C 0.259 1.295 -2.481
C 0.405 2.246 -3.467
N 1.200 3.315 -3.325
N 1.873 3.477 -2.205
N 1.780 2.603 -1.213
H 3.183 0.578 -0.054
H 0.850 -0.401 -0.474
H 0.164 1.661 1.588
H -0.988 1.517 0.256
H 0.600 -0.492 3.167
H 1.658 -3.526 2.365
H -2.255 -2.650 1.764
H -3.358 -3.370 -0.692
H -0.391 0.438 -2.579
H -0.114 2.183 -4.413

Harmonic vibrations (cm^-1): 22, 36, 44, 57, 76, 86, 109, 118, 140, 179, 182, 208, 225, 229, 298, 312, 339, 343, 379, 383, 400, 425, 434, 543, 570, 638, 654, 678, 683, 704, 707, 794, 806, 814, 870, 876, 881, 886, 932, 957, 960, 980, 1008, 1013, 1018, 1025, 1029, 1068, 1103, 1111, 1112, 1142, 1157, 1165, 1217, 1226, 1280, 1283, 1289, 1305, 1325, 1348, 1372, 1381, 1423, 1434, 1444, 1469, 1478, 1532, 1578, 1611, 1695, 1782, 2978, 3041, 3088, 3147, 3176, 3201, 3221, 3283, 3307, 3833
Zero-point energy: 560 kJ/mol
Entropy at 298.15 K (vibrations below 60 cm^-1 counted as 60): 578.3 J/(mol K)
Rotational constants (GHz): 0.459, 0.232, 0.193